## Vibrations, computed (isolated molecules, harmonic)

### O=C(OCC(F)F)[C@@H]1CCC[C@@H](C(F)F)C1, C10H14F4O2

Harmonic vibrations (cm^-1): 16, 37, 45, 68, 71, 101, 130, 164, 192, 251, 256, 279, 301, 340, 397, 414, 446, 449, 478, 504, 530, 570, 593, 624, 651, 780, 822, 833, 877, 901, 919, 924, 951, 986, 1051, 1073, 1081, 1096, 1109, 1125, 1131, 1145, 1147, 1160, 1170, 1177, 1219, 1225, 1262, 1294, 1302, 1312, 1339, 1343, 1360, 1375, 1385, 1388, 1393, 1403, 1410, 1416, 1449, 1456, 1482, 1485, 1493, 1498, 1509, 1792, 3007, 3022, 3024, 3038, 3049, 3061, 3076, 3088, 3094, 3099, 3113, 3114, 3134, 3166
Zero-point energy: 634.3 kJ/mol
Entropy at 298.15 K (vibrations below 60 cm^-1 counted as 60): 525.1 J/(mol K)
Rotational constants (GHz): 0.914, 0.247, 0.240

### O=C(OCC(F)F)[C@@H]1CCC[C@H](C(F)F)C1, C10H14F4O2

Harmonic vibrations (cm^-1): 19, 29, 49, 63, 84, 108, 126, 128, 203, 242, 246, 275, 293, 310, 338, 379, 431, 471, 487, 506, 518, 550, 589, 709, 730, 771, 805, 849, 882, 900, 910, 932, 960, 986, 1011, 1066, 1076, 1092, 1101, 1125, 1130, 1147, 1157, 1161, 1172, 1190, 1210, 1244, 1277, 1296, 1310, 1314, 1344, 1347, 1349, 1368, 1376, 1386, 1395, 1410, 1419, 1425, 1430, 1457, 1483, 1492, 1497, 1499, 1515, 1797, 3022, 3024, 3032, 3040, 3048, 3049, 3085, 3088, 3091, 3096, 3098, 3106, 3133, 3168
Zero-point energy: 634.2 kJ/mol
Entropy at 298.15 K (vibrations below 60 cm^-1 counted as 60): 529.2 J/(mol K)
Rotational constants (GHz): 0.861, 0.239, 0.201